Enthalpies of isomers, computed (isolated molecules, 298.15 K)

C8H8N2O2 (±0.2 kcal/mol):

isomer: ΔH relative to the lowest isomer listed (kcal/mol)
- N#CCCC(=O)/C=C(\O)CC#N: 0.0
- N#CCCC(=O)/C=C(/O)CC#N: 9.5

C7H9NO2 (±0.5 kcal/mol):

- C=CCC(=C=O)NC(C)=O: 0.0
- CC(=O)NC=C=CCC=O: 7.1
- C#C[C@@H]1C[C@@H](C(N)=O)CO1: 8.9
- C#CC/C=N/COC(C)=O: 19.1
- CO[C@@H]1N[C@H]1c1ccco1: 23.2
- C#CCC(=O)/C=C\[C@@H](N)O: 27.7